Bonds broken and formed (calculated, isolated molecules, 298.15 K, bond dissociation enthalpies in kJ/mol, from a machine-learned potential, ±2 kJ/mol)

C=CC=CC(C=O)S(C)(=O)=O + chloromethane (CCl) -> CC(C=O)S(C)(=O)=O + C=CC=CCl; broken C-C in C=CC=CC(C=O)S(C)(=O)=O 415.5, C-Cl in chloromethane (CCl) 349.7; formed C-C in CC(C=O)S(C)(=O)=O 367.7, C-Cl in C=CC=CCl 401.2; ΔH 765.2 - 768.9 = -3.7 kJ/mol